Computed deprotonation enthalpies (gas phase, 298.15 K, from a machine-learned potential, ±2 kJ/mol)

Clc1cccc2cc(C3CC3)[nH]c12

| ion formed | atom | deprotonation enthalpy (kJ/mol) |
| --- | --- | --- |
| Clc1cccc2cc(C3CC3)[n-]c12 | N | 1435.2 |

CCC(O)CC#N

| ion formed | atom | deprotonation enthalpy (kJ/mol) |
| --- | --- | --- |
| CCC([O-])CC#N | O | 1505.9 |
| CCC(O)[CH-]C#N | C | 1523.9 |

O=CCN=Cc1ccc(Cl)cc1

| ion formed | atom | deprotonation enthalpy (kJ/mol) |
| --- | --- | --- |
| O=C[CH-]N=Cc1ccc(Cl)cc1 | C | 1406.1 |

C[Si](C)(C)c1nnn[nH]1

| ion formed | atom | deprotonation enthalpy (kJ/mol) |
| --- | --- | --- |
| C[Si](C)(C)c1nnn[n-]1 | N | 1384.1 |

CC(=O)NCC(=S)OCCC#N

| ion formed | atom | deprotonation enthalpy (kJ/mol) |
| --- | --- | --- |
| CC(=O)[N-]CC(=S)OCCC#N | N | 1440.4 |
| [CH2-]C(=O)NCC(=S)OCCC#N | C | 1520.9 |

CC#CC[N+](=O)[O-]

| ion formed | atom | deprotonation enthalpy (kJ/mol) |
| --- | --- | --- |
| CC#C[CH-][N+](=O)[O-] | C | 1436.8 |

NS(=O)(=O)c1ccc2cccnc2c1

| ion formed | atom | deprotonation enthalpy (kJ/mol) |
| --- | --- | --- |
| [NH-]S(=O)(=O)c1ccc2cccnc2c1 | N | 1416.0 |